# Bond dissociation enthalpies of O=C(CO)NCBr (calculated, isolated molecules, 298.15 K, ±1.8 kJ/mol)

bond: radicals formed | bond dissociation enthalpy (kJ/mol)
- C-C: O=[C]NCBr + [CH2]O | 363.6
- C-O: [CH2]C(=O)NCBr + [OH] | 381.0
- C-N: O=[C]CO + [NH]CBr | 410.8
- C-N: [NH]C(=O)CO + [CH2]Br | 402.6
- C-Br: [CH2]NC(=O)CO + [Br] | 268.6
- C-H: O=C([CH]O)NCBr + [H] | 351.9
- O-H: [O]CC(=O)NCBr + [H] | 441.5
- N-H: O=C(CO)[N]CBr + [H] | 456.1
- C-H: O=C(CO)N[CH]Br + [H] | 401.9